Bond lengths and angles of C[Si](C)(C)C/C=C\C1CC1 (calculated, isolated molecules, atoms numbered as in the SMILES, hydrogens last):

| bond | length (Å) |
| --- | --- |
| C1-Si2 | 1.867 |
| Si2-C3 | 1.870 |
| Si2-C4 | 1.868 |
| Si2-C5 | 1.885 |
| C5-C6 | 1.497 |
| C6=C7 | 1.339 |
| C7-C8 | 1.473 |
| C8-C9 | 1.511 |
| C9-C10 | 1.498 |
| C10-C8 | 1.509 |

| angle | value (degrees) |
| --- | --- |
| C1-Si2-C3 | 109.8 |
| C1-Si2-C4 | 109.9 |
| C1-Si2-C5 | 109.2 |
| C3-Si2-C4 | 109.8 |
| C3-Si2-C5 | 109.0 |
| C4-Si2-C5 | 109.1 |
| Si2-C5-C6 | 111.9 |
| C5-C6-C7 | 126.5 |
| C6-C7-C8 | 126.2 |
| C7-C8-C9 | 118.6 |
| C7-C8-C10 | 118.9 |
| C9-C8-C10 | 59.5 |
| C8-C9-C10 | 60.2 |
| C9-C10-C8 | 60.3 |